Bond dissociation enthalpies (calculated, isolated molecules, 298.15 K, machine-learned potential, ±0.6 kcal/mol)

COC(=O)N1CC(C(F)(F)F)CCC1C(F)F

bond: radicals formed | bond dissociation enthalpy (kcal/mol)
C-O: [CH3] + [O]C(=O)N1CC(C(F)(F)F)CCC1C(F)F | 86.8
C-C: COC(=O)N1[CH]CCC(C(F)(F)F)C1 + F[CH]F | 87.9
C-H: COC(=O)N1[CH]C(C(F)(F)F)CCC1C(F)F + [H] | 94.2
C-N: CO[C]=O + FC(F)C1CCC(C(F)(F)F)C[N]1 | 95.8
C-H: COC(=O)N1CC(C(F)(F)F)CC[C]1C(F)F + [H] | 96.0
C-O: C[O] + O=[C]N1CC(C(F)(F)F)CCC1C(F)F | 99.0
C-H: COC(=O)N1CC(C(F)(F)F)C[CH]C1C(F)F + [H] | 99.5
C-H: [CH2]OC(=O)N1CC(C(F)(F)F)CCC1C(F)F + [H] | 99.8
C-H: COC(=O)N1CC(C(F)(F)F)[CH]CC1C(F)F + [H] | 99.9
C-C: COC(=O)N1C[CH]CCC1C(F)F + F[C](F)F | 100.2
C-H: COC(=O)N1C[C](C(F)(F)F)CCC1C(F)F + [H] | 100.5
C-H: COC(=O)N1CC(C(F)(F)F)CCC1[C](F)F + [H] | 102.8
C-F: COC(=O)N1CC(C(F)(F)F)CCC1[CH]F + [F] | 121.3
C-F: COC(=O)N1CC([C](F)F)CCC1C(F)F + [F] | 127.7

C=C(C)C(C)OS(C)(=O)=O

C-O: C=C(C)[CH]C + CS([O])(=O)=O | 76.3
C-S: C=C(C)C(C)O[S](=O)=O + [CH3] | 77.4
C-C: C=C(C)[CH]OS(C)(=O)=O + [CH3] | 78.8
O-S: C=C(C)C(C)[O] + C[S](=O)=O | 82.5
C-H: C=C(C)[C](C)OS(C)(=O)=O + [H] | 86.8
C-H: [CH2]C(=C)C(C)OS(C)(=O)=O + [H] | 89.9
C-C: C=[C]C + C[CH]OS(C)(=O)=O | 97.5
C-C: C=[C]C(C)OS(C)(=O)=O + [CH3] | 102.0
C-H: [CH2]C(OS(C)(=O)=O)C(=C)C + [H] | 103.1
C-H: [CH2]S(=O)(=O)OC(C)C(=C)C + [H] | 105.0
C-H: [CH]=C(C)C(C)OS(C)(=O)=O + [H] | 112.1

CC(=O)c1cccc(NCC#N)c1

C-N: CC(=O)c1cccc([NH])c1 + [CH2]C#N | 63.8
C-H: CC(=O)c1cccc(N[CH]C#N)c1 + [H] | 82.6
C-C: [CH3] + N#CCNc1cccc([C]=O)c1 | 85.4
N-H: CC(=O)c1cccc([N]CC#N)c1 + [H] | 89.6
C-H: [CH2]C(=O)c1cccc(NCC#N)c1 + [H] | 96.6
C-C: C[C]=O + N#CCNc1c[c]ccc1 | 98.1
C-N: CC(=O)c1c[c]ccc1 + N#CC[NH] | 101.6
C-C: [CH2]Nc1cccc(C(C)=O)c1 + [C]#N | 108.4
C-H: CC(=O)c1[c]c(NCC#N)ccc1 + [H] | 111.9
C-H: CC(=O)c1cc[c]c(NCC#N)c1 + [H] | 112.6
C-H: CC(=O)c1c[c]cc(NCC#N)c1 + [H] | 112.9
C-H: CC(=O)c1[c]ccc(NCC#N)c1 + [H] | 113.0

C=CC(CC(C)=O)OC(=O)C[SiH3]

C-C: C=C[CH]OC(=O)C[SiH3] + [CH2]C(C)=O | 68.7
C-O: C=C[CH]CC(C)=O + [O]C(=O)C[SiH3] | 75.3
C-Si: [CH2]C(=O)OC(C=C)CC(C)=O + [SiH3] | 84.5
C-C: [CH2]C(C=C)OC(=O)C[SiH3] + C[C]=O | 84.6
C-C: C=CC(C[C]=O)OC(=O)C[SiH3] + [CH3] | 85.3
C-H: C=C[C](CC(C)=O)OC(=O)C[SiH3] + [H] | 85.7
C-C: C=CC(CC(C)=O)O[C]=O + [CH2][SiH3] | 91.8
Si-H: C=CC(CC(C)=O)OC(=O)C[SiH2] + [H] | 92.2
C-H: C=CC([CH]C(C)=O)OC(=O)C[SiH3] + [H] | 93.7
C-H: [CH2]C(=O)CC(C=C)OC(=O)C[SiH3] + [H] | 96.0
C-H: C=CC(CC(C)=O)OC(=O)[CH][SiH3] + [H] | 96.7
C-C: [CH]=C + CC(=O)C[CH]OC(=O)C[SiH3] | 99.3
C-O: C=CC([O])CC(C)=O + O=[C]C[SiH3] | 99.8
C-H: C=[C]C(CC(C)=O)OC(=O)C[SiH3] + [H] | 109.7
C-H: [CH]=CC(CC(C)=O)OC(=O)C[SiH3] + [H] | 111.4